Computed isomers of C19H35N5 (isolated molecules, 298.15 K, machine-learned potential, ±1.4 kJ/mol)

isomer: enthalpy above the lowest of these (kJ/mol)
- C(=C/[C@@H]1NC[C@H]2CNCNC[C@@H]2N1)/[C@H]1CCC[C@@H]2CNCC[C@@H]2C1: 0.0
- C(=C\[C@@H]1NC[C@@H]2CNCNC[C@H]2N1)/[C@H]1CCC[C@@H]2CNCC[C@@H]2C1: 22.7
- C(=C/[C@@H]1NC[C@@H]2CNCNC[C@@H]2N1)/[C@H]1CCC[C@@H]2CNCC[C@@H]2C1: 25.6
- C(=C/[C@@H]1NC[C@H]2CNCNC[C@@H]2N1)/[C@@H]1CCC[C@H]2CNCC[C@H]2C1: 5.2